Computed enthalpies of homolysis (gas phase, 298.15 K, machine-learned potential, ±0.5 kcal/mol)

CC(C)C1CC(C(=O)O)C(=O)O1

bond: radicals formed, enthalpy of homolysis (kcal/mol)
C-C: [CH3] (methyl radical) + C[CH]C1CC(C(=O)O)C(=O)O1, 89.5
C-C: C[CH]C (isopropyl radical) + O=C(O)C1C[CH]OC1=O, 90.0
C-C: CC(C)C1C[CH]C(=O)O1 + O=[C]O, 86.6
C-O: CC(C)C1CC([C]=O)C(=O)O1 + [OH] (hydroxyl radical), 111.6
C-H: [CH2]C(C)C1CC(C(=O)O)C(=O)O1 + [H] (hydrogen atom), 102.2
C-H: C[C](C)C1CC(C(=O)O)C(=O)O1 + [H] (hydrogen atom), 98.0
C-H: CC(C)[C]1CC(C(=O)O)C(=O)O1 + [H] (hydrogen atom), 97.5
C-H: CC(C)C1[CH]C(C(=O)O)C(=O)O1 + [H] (hydrogen atom), 100.4
C-H: CC(C)C1C[C](C(=O)O)C(=O)O1 + [H] (hydrogen atom), 89.8
O-H: CC(C)C1CC(C([O])=O)C(=O)O1 + [H] (hydrogen atom), 112.6

CC(C)C1CC(C(=O)O)OC1=O

C-C: [CH3] (methyl radical) + C[CH]C1CC(C(=O)O)OC1=O, 88.3
C-C: C[CH]C (isopropyl radical) + O=C1[CH]CC(C(=O)O)O1, 83.6
C-C: CC(C)C1C[CH]OC1=O + O=[C]O, 87.6
C-O: CC(C)C1CC([C]=O)OC1=O + [OH] (hydroxyl radical), 109.4
C-H: [CH2]C(C)C1CC(C(=O)O)OC1=O + [H] (hydrogen atom), 101.7
C-H: C[C](C)C1CC(C(=O)O)OC1=O + [H] (hydrogen atom), 97.0
C-H: CC(C)[C]1CC(C(=O)O)OC1=O + [H] (hydrogen atom), 91.2
C-H: CC(C)C1[CH]C(C(=O)O)OC1=O + [H] (hydrogen atom), 99.2
C-H: CC(C)C1C[C](C(=O)O)OC1=O + [H] (hydrogen atom), 88.3
O-H: CC(C)C1CC(C([O])=O)OC1=O + [H] (hydrogen atom), 110.9

CC(C)C1CC(C(N)=O)OC1=O

C-C: [CH3] (methyl radical) + C[CH]C1CC(C(N)=O)OC1=O, 88.3
C-C: C[CH]C (isopropyl radical) + NC(=O)C1C[CH]C(=O)O1, 82.8
C-C: CC(C)C1C[CH]OC1=O + N[C]=O, 86.5
C-N: CC(C)C1CC([C]=O)OC1=O + [NH2] (amino radical), 103.1
C-H: [CH2]C(C)C1CC(C(N)=O)OC1=O + [H] (hydrogen atom), 102.1
C-H: C[C](C)C1CC(C(N)=O)OC1=O + [H] (hydrogen atom), 96.9
C-H: CC(C)[C]1CC(C(N)=O)OC1=O + [H] (hydrogen atom), 90.7
C-H: CC(C)C1[CH]C(C(N)=O)OC1=O + [H] (hydrogen atom), 98.3
C-H: CC(C)C1C[C](C(N)=O)OC1=O + [H] (hydrogen atom), 90.0
N-H: CC(C)C1CC(C([NH])=O)OC1=O + [H] (hydrogen atom), 116.7

CC(C)C1CC(C2CC2)C(=O)O1

C-C: [CH3] (methyl radical) + C[CH]C1CC(C2CC2)C(=O)O1, 89.6
C-C: C[CH]C (isopropyl radical) + O=C1O[CH]CC1C1CC1, 88.5
C-C: CC(C)C1C[CH]C(=O)O1 + [CH]1CC1, 93.6
C-H: [CH2]C(C)C1CC(C2CC2)C(=O)O1 + [H] (hydrogen atom), 102.1
C-H: C[C](C)C1CC(C2CC2)C(=O)O1 + [H] (hydrogen atom), 98.0
C-H: CC(C)[C]1CC(C2CC2)C(=O)O1 + [H] (hydrogen atom), 96.4
C-H: CC(C)C1[CH]C(C2CC2)C(=O)O1 + [H] (hydrogen atom), 99.9
C-H: CC(C)C1C[C](C2CC2)C(=O)O1 + [H] (hydrogen atom), 87.9
C-H: CC(C)C1CC([C]2CC2)C(=O)O1 + [H] (hydrogen atom), 105.5
C-H: CC(C)C1CC(C2[CH]C2)C(=O)O1 + [H] (hydrogen atom), 108.8